**Acidities, computed (isolated molecules, 298.15 K, machine-learned potential, ±0.019 eV)**

**NC(=S)NF**

ion formed: atom; deprotonation enthalpy (eV)
NC(=S)[N-]F: N; 14.273
[NH-]C(=S)NF: N; 14.705

**O=C(CCCl)NO**

O=C(CCCl)[N-]O: N; 14.595
O=C(CCCl)N[O-]: O; 15.063

**CCc1nc(O)co1**

CCc1nc([O-])co1: O; 15.228